## Isomers of C16H22F2O2S2, computed (gas phase, 298.15 K, ±1.3 kJ/mol)

{"isomer": "CS[C@@]1(C(F)F)C[C@@H](CCc2ccccc2)[C@@H](S(C)(=O)=O)C1", "enthalpy_above_the_lowest_of_these_kj_per_mol": 15.0}
{"isomer": "CS[C@@]1(C(F)F)C[C@H](CCc2ccccc2)[C@H](S(C)(=O)=O)C1", "enthalpy_above_the_lowest_of_these_kj_per_mol": 11.7}
{"isomer": "CS[C@@]1(C(F)F)C[C@H](CCc2ccccc2)[C@@H](S(C)(=O)=O)C1", "enthalpy_above_the_lowest_of_these_kj_per_mol": 1.7}
{"isomer": "CS[C@@]1(C(F)F)C[C@@H](CCc2ccccc2)[C@H](S(C)(=O)=O)C1", "enthalpy_above_the_lowest_of_these_kj_per_mol": 0.0}